Vibrations, computed (gas phase, harmonic)

**CS(=O)(=O)[C@@](O)(C#N)CCO, C5H9NO4S**

Frequencies (harmonic, cm-1): 65, 122, 134, 162, 170, 195, 207, 234, 270, 296, 330, 346, 393, 442, 476, 480, 539, 543, 583, 630, 764, 776, 865, 904, 958, 977, 982, 1047, 1078, 1104, 1172, 1186, 1250, 1296, 1351, 1365, 1381, 1416, 1424, 1455, 1466, 1466, 1474, 1521, 2293, 3062, 3065, 3072, 3116, 3129, 3171, 3186, 3584, 3763
Zero-point energy: 95.4 kcal/mol
Entropy at 298.15 K (vibrations below 60 cm^-1 counted as 60): 440.6 J/(mol K)
Rotational constants (GHz): 1.287, 0.984, 0.762

**CP(C)[C@H]1CC[C@H](C(C)(C)C)CC1, C12H25P**

Frequencies (harmonic, cm-1): 20, 49, 53, 115, 160, 187, 200, 209, 216, 218, 250, 251, 271, 271, 297, 312, 318, 345, 386, 407, 441, 442, 465, 482, 544, 688, 726, 744, 784, 798, 824, 839, 871, 903, 910, 916, 944, 949, 955, 956, 964, 980, 1028, 1044, 1046, 1065, 1081, 1114, 1121, 1159, 1193, 1236, 1238, 1266, 1277, 1295, 1312, 1313, 1320, 1328, 1343, 1347, 1376, 1384, 1386, 1401, 1402, 1407, 1429, 1466, 1471, 1476, 1484, 1485, 1487, 1490, 1492, 1495, 1498, 1504, 1514, 1517, 1528, 2971, 2976, 3012, 3015, 3020, 3022, 3022, 3025, 3025, 3028, 3034, 3071, 3073, 3086, 3088, 3095, 3099, 3103, 3108, 3109, 3113, 3117, 3118, 3129, 3130
Zero-point energy: 218.8 kcal/mol
Entropy at 298.15 K (vibrations below 60 cm^-1 counted as 60): 523.0 J/(mol K)
Rotational constants (GHz): 1.654, 0.308, 0.285